**Reaction energies (calculated, gas phase, 298.15 K, machine-learned potential, ±3 kJ/mol)**

reaction,type,heat of reaction (kJ/mol),ΔG (kJ/mol)
CC(=O)NC(C)CCBr + chlorine (ClCl) ⇌ CC(CCBr)NC(=O)CCl + hydrogen chloride (Cl),chlorination of a saturated carbon,-113,-104